## Calculated vibrations of C[C@H]1SC[C@@H](F)[C@@H](C)S1, C6H11FS2 (isolated molecules, harmonic)

Harmonic vibrations (cm^-1): 95, 97, 164, 218, 220, 229, 242, 301, 315, 334, 388, 411, 556, 652, 663, 700, 729, 753, 861, 903, 986, 990, 1038, 1072, 1083, 1089, 1129, 1137, 1216, 1236, 1276, 1291, 1299, 1334, 1379, 1385, 1411, 1416, 1455, 1497, 1499, 1503, 1510, 3011, 3028, 3039, 3044, 3044, 3046, 3114, 3122, 3129, 3130, 3140
Zero-point energy: 102.8 kcal/mol
Entropy at 298.15 K (vibrations below 60 cm^-1 counted as 60): 407.8 J/(mol K)
Rotational constants (GHz): 1.677, 1.090, 0.759